**Calculated tautomeric equilibria (gas phase, 298.15 K, ±0.03 eV)**

tautomer A,tautomer B,ΔH (A to B) (eV),ΔG (A to B) (eV)
CC(=O)OC(CC(C)(C)C)C(C)(C)C,C=C(O)OC(CC(C)(C)C)C(C)(C)C,1.198,1.229
CC(=O)COC(=O)Cc1ccccc1,CC(O)=COC(O)=Cc1ccccc1,1.339,1.341
CC(=O)COC(=O)Cc1ccccc1,CC(=O)COC(O)=Cc1ccccc1,0.996,0.992
CC(=O)COC(=O)Cc1ccccc1,C=C(O)COC(O)=Cc1ccccc1,1.515,1.519
CC(=O)COC(=O)Cc1ccccc1,C=C(O)COC(=O)Cc1ccccc1,0.460,0.497
CC(=O)COCC(=O)O,CC(O)=COC=C(O)O,1.356,1.343
CC(=O)COCC(=O)O,C=C(O)COC=C(O)O,1.496,1.500
CC(=O)COCC(=O)O,CC(=O)COC=C(O)O,0.892,0.908
CC(=O)COCC(=O)O,C=C(O)COCC(=O)O,0.485,0.517